## Conformers of COCC(OC)(OC)c1cccs1 (computed, gas phase, atoms numbered as in the SMILES, hydrogens last, from a machine-learned potential, ±0.4 kJ/mol)

{"conformer": "1", "shape": "C1-O2-C3-C4 -82°; O2-C3-C4-O5 -164°; C3-C4-O5-C6 -178°; C3-C4-O7-C8 -52°; C3-C4-C9-C10 57°", "delta_e_kj_per_mol": 0.0}
{"conformer": "2", "shape": "C1-O2-C3-C4 175°; O2-C3-C4-O5 54°; C3-C4-O5-C6 50°; C3-C4-O7-C8 -178°; C3-C4-C9-C10 110°", "delta_e_kj_per_mol": 0.2}
{"conformer": "3", "shape": "C1-O2-C3-C4 82°; O2-C3-C4-O5 -69°; C3-C4-O5-C6 -61°; C3-C4-O7-C8 -178°; C3-C4-C9-C10 64°", "delta_e_kj_per_mol": 4.4}
{"conformer": "4", "shape": "C1-O2-C3-C4 93°; O2-C3-C4-O5 -54°; C3-C4-O5-C6 179°; C3-C4-O7-C8 -59°; C3-C4-C9-C10 -104°", "delta_e_kj_per_mol": 4.8}
{"conformer": "5", "shape": "C1-O2-C3-C4 -178°; O2-C3-C4-O5 -173°; C3-C4-O5-C6 -59°; C3-C4-O7-C8 179°; C3-C4-C9-C10 70°", "delta_e_kj_per_mol": 6.3}